Conformers (computed, gas phase, atoms numbered as in the SMILES, hydrogens last, from a machine-learned potential, ±0.4 kJ/mol)

**C#CCC[C@@H](CC=O)c1ccc(F)cc1**

conformer: shape, relative energy (kJ/mol)
- 1: C2-C3-C4-C5 -59°; C3-C4-C5-C6 179°; C4-C5-C6-C7 -71°; C5-C6-C7-O8 -5°; C4-C5-C9-C10 112°, 0.0
- 2: C2-C3-C4-C5 -60°; C3-C4-C5-C6 176°; C4-C5-C6-C7 -178°; C5-C6-C7-O8 -134°; C4-C5-C9-C10 109°, 0.6
- 3: C2-C3-C4-C5 180°; C3-C4-C5-C6 174°; C4-C5-C6-C7 -72°; C5-C6-C7-O8 -6°; C4-C5-C9-C10 119°, 1.5
- 4: C2-C3-C4-C5 55°; C3-C4-C5-C6 58°; C4-C5-C6-C7 177°; C5-C6-C7-O8 -133°; C4-C5-C9-C10 -76°, 5.0
- 5: C2-C3-C4-C5 -178°; C3-C4-C5-C6 177°; C4-C5-C6-C7 -176°; C5-C6-C7-O8 -134°; C4-C5-C9-C10 116°, 5.4

**C#CCC[C@@H](CO)CC=O**

- 1: C2-C3-C4-C5 -81°; C3-C4-C5-C6 56°; C4-C5-C6-O7 59°; C5-C6-O7-H19 -86°; C4-C5-C8-C9 70°, 0.0
- 2: C2-C3-C4-C5 -53°; C3-C4-C5-C6 178°; C4-C5-C6-O7 47°; C5-C6-O7-H19 47°; C4-C5-C8-C9 -59°; hydrogen bond O7-H···O10 1.89 Å, 3.2
- 3: C2-C3-C4-C5 173°; C3-C4-C5-C6 56°; C4-C5-C6-O7 57°; C5-C6-O7-H19 174°; C4-C5-C8-C9 164°, 5.2
- 4: C2-C3-C4-C5 -54°; C3-C4-C5-C6 179°; C4-C5-C6-O7 70°; C5-C6-O7-H19 -71°; C4-C5-C8-C9 -58°, 5.9
- 5: C2-C3-C4-C5 55°; C3-C4-C5-C6 63°; C4-C5-C6-O7 -178°; C5-C6-O7-H19 73°; C4-C5-C8-C9 70°, 8.8

**C=C(C)[C@@H](C)CC=O**

- 1: C1-C2-C4-C5 115°; C2-C4-C6-C7 54°; C4-C6-C7-O8 -125°, 0.0
- 2: C1-C2-C4-C5 119°; C2-C4-C6-C7 162°; C4-C6-C7-O8 -4°, 0.3
- 3: C1-C2-C4-C5 -106°; C2-C4-C6-C7 59°; C4-C6-C7-O8 -142°, 2.0
- 4: C1-C2-C4-C5 -16°; C2-C4-C6-C7 170°; C4-C6-C7-O8 128°, 3.3
- 5: C1-C2-C4-C5 -6°; C2-C4-C6-C7 -51°; C4-C6-C7-O8 126°, 4.9

**C=C(C)[C@@H](CC#CC)CC=O**

- 1: C1-C2-C4-C5 111°; C2-C4-C5-C6 -174°; C2-C4-C9-C10 56°; C4-C9-C10-O11 -124°, 0.0
- 2: C1-C2-C4-C5 119°; C2-C4-C5-C6 79°; C2-C4-C9-C10 166°; C4-C9-C10-O11 -4°, 1.2
- 3: C1-C2-C4-C5 127°; C2-C4-C5-C6 -55°; C2-C4-C9-C10 164°; C4-C9-C10-O11 -4°, 2.0
- 4: C1-C2-C4-C5 110°; C2-C4-C5-C6 -180°; C2-C4-C9-C10 158°; C4-C9-C10-O11 148°, 2.2
- 5: C1-C2-C4-C5 120°; C2-C4-C5-C6 -58°; C2-C4-C9-C10 54°; C4-C9-C10-O11 -127°, 2.7

**C=C(C)[C@@H](CC=O)CC(F)F**

- 1: C1-C2-C4-C5 124°; C2-C4-C5-C6 -54°; C4-C5-C6-O7 124°; C2-C4-C8-C9 60°; C4-C8-C9-F10 62°, 0.0
- 2: C1-C2-C4-C5 120°; C2-C4-C5-C6 -163°; C4-C5-C6-O7 3°; C2-C4-C8-C9 58°; C4-C8-C9-F10 -179°, 1.2
- 3: C1-C2-C4-C5 115°; C2-C4-C5-C6 -149°; C4-C5-C6-O7 8°; C2-C4-C8-C9 176°; C4-C8-C9-F10 74°, 1.8
- 4: C1-C2-C4-C5 121°; C2-C4-C5-C6 -52°; C4-C5-C6-O7 125°; C2-C4-C8-C9 174°; C4-C8-C9-F10 -57°, 5.0
- 5: C1-C2-C4-C5 125°; C2-C4-C5-C6 -168°; C4-C5-C6-O7 0°; C2-C4-C8-C9 111°; C4-C8-C9-F10 -62°, 6.1

**C=C(C)[C@@H](CC=O)COC(F)(F)F**

- 1: C1-C2-C4-C5 114°; C2-C4-C5-C6 -167°; C4-C5-C6-O7 4°; C2-C4-C8-O9 -79°; C4-C8-O9-C10 175°, 0.0
- 2: C1-C2-C4-C5 -107°; C2-C4-C5-C6 -164°; C4-C5-C6-O7 6°; C2-C4-C8-O9 -77°; C4-C8-O9-C10 177°, 1.3
- 3: C1-C2-C4-C5 127°; C2-C4-C5-C6 -56°; C4-C5-C6-O7 121°; C2-C4-C8-O9 175°; C4-C8-O9-C10 176°, 1.4
- 4: C1-C2-C4-C5 117°; C2-C4-C5-C6 -55°; C4-C5-C6-O7 127°; C2-C4-C8-O9 60°; C4-C8-O9-C10 -172°, 3.7
- 5: C1-C2-C4-C5 109°; C2-C4-C5-C6 -167°; C4-C5-C6-O7 -1°; C2-C4-C8-O9 45°; C4-C8-O9-C10 92°, 4.3